Bond lengths and angles of CN(C)c1cccc(C(=O)C[N+](=O)[O-])c1 (computed, isolated molecules, atoms numbered as in the SMILES, hydrogens last)

{"bond": "C1-N2", "length_angstrom": 1.448}
{"bond": "N2-C3", "length_angstrom": 1.449}
{"bond": "N2-C4", "length_angstrom": 1.381}
{"bond": "C4:C5", "length_angstrom": 1.410}
{"bond": "C5:C6", "length_angstrom": 1.386}
{"bond": "C6:C7", "length_angstrom": 1.389}
{"bond": "C7:C8", "length_angstrom": 1.394}
{"bond": "C8-C9", "length_angstrom": 1.487}
{"bond": "C9=O10", "length_angstrom": 1.208}
{"bond": "C9-C11", "length_angstrom": 1.527}
{"bond": "C11-N12", "length_angstrom": 1.482}
{"bond": "N12=O13", "length_angstrom": 1.220}
{"bond": "N12-O14", "length_angstrom": 1.219}
{"bond": "C8:C15", "length_angstrom": 1.393}
{"bond": "C15:C4", "length_angstrom": 1.401}
{"bond": "C1-H16", "length_angstrom": 1.096}
{"bond": "C1-H17", "length_angstrom": 1.086}
{"bond": "C1-H18", "length_angstrom": 1.088}
{"bond": "C3-H19", "length_angstrom": 1.086}
{"bond": "C3-H20", "length_angstrom": 1.088}
{"bond": "C3-H21", "length_angstrom": 1.096}
{"bond": "C5-H22", "length_angstrom": 1.079}
{"bond": "C6-H23", "length_angstrom": 1.081}
{"bond": "C7-H24", "length_angstrom": 1.080}
{"bond": "C11-H25", "length_angstrom": 1.086}
{"bond": "C11-H26", "length_angstrom": 1.086}
{"bond": "C15-H27", "length_angstrom": 1.078}

{"angle": "C1-N2-C3", "value_degrees": 116.5}
{"angle": "C1-N2-C4", "value_degrees": 118.2}
{"angle": "C3-N2-C4", "value_degrees": 117.9}
{"angle": "N2-C4-C5", "value_degrees": 121.3}
{"angle": "N2-C4-C15", "value_degrees": 121.2}
{"angle": "C5-C4-C15", "value_degrees": 117.5}
{"angle": "C4-C5-C6", "value_degrees": 121.0}
{"angle": "C5-C6-C7", "value_degrees": 121.1}
{"angle": "C6-C7-C8", "value_degrees": 118.5}
{"angle": "C7-C8-C9", "value_degrees": 122.0}
{"angle": "C7-C8-C15", "value_degrees": 120.9}
{"angle": "C9-C8-C15", "value_degrees": 117.1}
{"angle": "C8-C9-O10", "value_degrees": 123.1}
{"angle": "C8-C9-C11", "value_degrees": 116.6}